Calculated conformers (gas phase, atoms numbered as in the SMILES, hydrogens last, ±0.004 eV):

C1C[C@@H]2C[C@@H]3CCO[C@@H]3[C@H]2C1

{"conformer": "1", "shape": "differs in other angles", "energy_above_the_lowest_ev": 0.000}
{"conformer": "2", "shape": "differs in other angles", "energy_above_the_lowest_ev": 0.024}

C1C[C@@H]2C[C@@H]3CCO[C@H]3[C@@H]2C1

{"conformer": "1", "shape": "differs in other angles", "energy_above_the_lowest_ev": 0.000}
{"conformer": "2", "shape": "differs in other angles", "energy_above_the_lowest_ev": 0.038}

CC(C)N1CCCC[C@@H](C#N)[C@H]1C(F)(F)F

{"conformer": "1", "shape": "C1-C2-N4-C5 -157°; C9-C12-C13-F14 -45°", "energy_above_the_lowest_ev": 0.000}
{"conformer": "2", "shape": "C1-C2-N4-C5 -65°; C9-C12-C13-F14 75°", "energy_above_the_lowest_ev": 0.006}
{"conformer": "3", "shape": "C1-C2-N4-C5 -75°; C9-C12-C13-F14 -64°", "energy_above_the_lowest_ev": 0.031}

CC(C)(CCl)c1occ(OC(F)(F)F)c1Br

{"conformer": "1", "shape": "C1-C2-C4-Cl5 -64°; C1-C2-C6-O7 1°; C8-C9-O10-C11 81°; C9-O10-C11-F12 56°", "energy_above_the_lowest_ev": 0.000}
{"conformer": "2", "shape": "C1-C2-C4-Cl5 64°; C1-C2-C6-O7 2°; C8-C9-O10-C11 2°; C9-O10-C11-F12 60°", "energy_above_the_lowest_ev": 0.018}
{"conformer": "3", "shape": "C1-C2-C4-Cl5 177°; C1-C2-C6-O7 -64°; C8-C9-O10-C11 80°; C9-O10-C11-F12 176°", "energy_above_the_lowest_ev": 0.021}
{"conformer": "4", "shape": "C1-C2-C4-Cl5 60°; C1-C2-C6-O7 -125°; C8-C9-O10-C11 -1°; C9-O10-C11-F12 -180°", "energy_above_the_lowest_ev": 0.038}
{"conformer": "5", "shape": "C1-C2-C4-Cl5 -61°; C1-C2-C6-O7 -120°; C8-C9-O10-C11 79°; C9-O10-C11-F12 -65°", "energy_above_the_lowest_ev": 0.057}

C=C(/C=C/C)c1ccc(OC)cc1

{"conformer": "1", "shape": "C1-C2-C3-C4 -170°; C1-C2-C6-C7 53°; C8-C9-O10-C11 -179°", "energy_above_the_lowest_ev": 0.000}
{"conformer": "2", "shape": "C1-C2-C3-C4 -180°; C1-C2-C6-C7 90°; C8-C9-O10-C11 -1°", "energy_above_the_lowest_ev": 0.028}
{"conformer": "3", "shape": "C1-C2-C3-C4 -41°; C1-C2-C6-C7 150°; C8-C9-O10-C11 -1°", "energy_above_the_lowest_ev": 0.050}
{"conformer": "4", "shape": "C1-C2-C3-C4 -40°; C1-C2-C6-C7 148°; C8-C9-O10-C11 -180°", "energy_above_the_lowest_ev": 0.053}

O=C(Oc1ccccc1)[C@@H]1CCc2nnoc2C1

{"conformer": "1", "shape": "O1-C2-O3-C4 -1°; C2-O3-C4-C5 -65°; O1-C2-C10-C11 101°", "energy_above_the_lowest_ev": 0.000}
{"conformer": "2", "shape": "O1-C2-O3-C4 -2°; C2-O3-C4-C5 -59°; O1-C2-C10-C11 129°", "energy_above_the_lowest_ev": 0.003}
{"conformer": "3", "shape": "O1-C2-O3-C4 1°; C2-O3-C4-C5 -64°; O1-C2-C10-C11 12°", "energy_above_the_lowest_ev": 0.022}
{"conformer": "4", "shape": "O1-C2-O3-C4 -1°; C2-O3-C4-C5 -123°; O1-C2-C10-C11 -125°", "energy_above_the_lowest_ev": 0.049}